## Isomers, computed (isolated molecules, 298.15 K)

### C6H5FN2OS (±2 kJ/mol)

isomer: relative enthalpy (kJ/mol)
- NC(=O)c1cnc(F)c(S)c1: 0.0
- C[C@@](F)(C#N)Oc1ccns1: 161.2

### C5H14N4O (±0.8 kJ/mol)

- NN[C@@H]1CCN[C@H](NO)C1: 0.0
- NN[C@@H]1CCN[C@@H](NO)C1: 10.8

### C14H11F3O (±1.2 kJ/mol)

- FC(F)(F)c1ccc([C@@H]2C[C@H]2c2ccco2)cc1: 0.0
- FC(F)(F)c1ccc([C@@H]2C[C@@H]2c2ccco2)cc1: 0.0

### C11H13ClO (±1 kJ/mol)

- Cl[C@@H]1CO[C@@H](Cc2ccccc2)C1: 0.0
- Cl[C@@H]1CO[C@H](Cc2ccccc2)C1: 3.0

### C9H10BClO3 (±1 kJ/mol)

- COc1cccc2c1[C@@H](B(O)O)[C@@H]2Cl: 0.0
- COc1cccc2c1[C@@H](B(O)O)[C@H]2Cl: 5.9

### C2H3BN4O4 (±2 kJ/mol)

- O=C(OB(O)O)c1nnn[nH]1: 0.0
- O/N=C\OB(O)c1nnno1: 405.2